**Computed reaction thermochemistry (gas phase, 298.15 K, machine-learned potential, ±0.03 eV)**

reaction	type	heat of reaction (eV)	Gibbs energy of reaction (eV)	log10 K
COCNC(=O)OCC(C)(C)C + chlorine, ClCl ⇌ COCNC(=O)OC(Cl)C(C)(C)C + hydrogen chloride, Cl	chlorination of a saturated carbon	-1.424	-1.388	23.5
COCNC(=O)OCC(C)(C)C + water, O ⇌ CC(C)(C)COC(=O)O + COCN	hydrolysis of the C(=O)-N bond	0.232	0.151	-2.5
COCNC(=O)OCC(C)=O + methylamine, CN ⇌ CN=C(C)COC(=O)NCOC + water, O	imine formation with methylamine	-0.023	0.023	-0.4
COCNC(=O)OCC(C)=O + water, O ⇌ COCNC(=O)OCC(C)(O)O	hydration of the carbonyl group	-0.232	0.297	-5.0
COCNC(=O)OCC(C)C + water, O ⇌ CC(C)COC(=O)O + COCN	hydrolysis of the C(=O)-N bond	0.311	0.243	-4.1
COCNC(=O)OCC(C)C + chlorine, ClCl ⇌ COC(Cl)NC(=O)OCC(C)C + hydrogen chloride, Cl	chlorination of a saturated carbon	-1.366	-1.347	22.8
COCNC(=O)OCC(N)=O + chlorine, ClCl ⇌ COCNC(=O)OC(Cl)C(N)=O + hydrogen chloride, Cl	chlorination of a saturated carbon	-1.185	-1.141	19.3
COCNC(=O)OCC(N)=O + water, O ⇌ COCNC(=O)OCC(=O)O + ammonia, N	hydrolysis of the C(=O)-N bond	0.055	0.054	-0.9
COCNC(=O)OCC=O + methanol, CO ⇌ COCNC(=O)OCC(O)OC	addition of methanol to the carbonyl group	-0.621	-0.059	1.0
COCNC(=O)OCC=O + hydrogen, [H][H] ⇌ COCNC(=O)OCCO	hydrogenation of the C=O bond	-0.863	-0.488	8.3
COCNC(=O)OCCl + chlorine, ClCl ⇌ COC(Cl)NC(=O)OCCl + hydrogen chloride, Cl	chlorination of a saturated carbon	-1.234	-1.232	20.8
COCNC(=O)OCCl + water, O ⇌ COCN + O=C(O)OCCl	hydrolysis of the C(=O)-N bond	0.369	0.303	-5.1